Reaction energies (calculated, gas phase, 298.15 K, machine-learned potential, ±0.7 kcal/mol):

reaction,type,reaction enthalpy (kcal/mol),ΔG (kcal/mol)
CN(C)N1CCOC(O)C1 → CN(C)N1C=COCC1 + water (O),loss of water,13.2,1.0
CN(C)N1CCOC(O)C1 → CN(C)N1CCOC(=O)C1 + hydrogen ([H][H]),loss of hydrogen from the alcohol,9.2,-0.3
CN(C)N1CCOC(O)C1 + chlorine (ClCl) → CN(C)N1CC(O)OCC1Cl + hydrogen chloride (Cl),chlorination of a saturated carbon,-33.2,-32.7
CN(C)N1CCOC(O)C1 + chlorine (ClCl) → CN(C)N1CCOC(O)C1Cl + hydrogen chloride (Cl),chlorination of a saturated carbon,-34.0,-33.5
CN(C)N1CCOC([N+](=O)[O-])C1 + 3 hydrogen ([H][H]) → CN(C)N1CCOC(N)C1 + 2 water (O),reduction of the nitro group with hydrogen,-109.1,-105.8
CN(C)N1CCOC([N+](=O)[O-])C1 + chlorine (ClCl) → CN(C)N1CCOC([N+](=O)[O-])C1Cl + hydrogen chloride (Cl),chlorination of a saturated carbon,-30.9,-30.3
CN(C)N1CCOC([N+](=O)[O-])C1 + chlorine (ClCl) → CN(CCl)N1CCOC([N+](=O)[O-])C1 + hydrogen chloride (Cl),chlorination of a saturated carbon,-30.0,-29.7